Computed vibrations (isolated molecules, harmonic)

**CO[C@]1(CO)CCCNC[C@@H]1NNC(F)(F)F, C9H18F3N3O2**

Vibrational wavenumbers, cm⁻¹: 34, 52, 56, 85, 119, 131, 145, 167, 186, 208, 217, 265, 274, 291, 306, 330, 338, 362, 398, 431, 455, 466, 516, 548, 558, 569, 602, 616, 632, 683, 703, 757, 764, 824, 873, 887, 909, 922, 936, 978, 992, 1033, 1087, 1092, 1102, 1116, 1132, 1147, 1153, 1160, 1175, 1183, 1189, 1204, 1230, 1238, 1239, 1276, 1287, 1296, 1320, 1334, 1356, 1372, 1377, 1384, 1401, 1407, 1422, 1470, 1473, 1477, 1483, 1497, 1505, 1507, 1508, 1515, 1525, 1528, 1531, 2969, 2995, 3008, 3019, 3042, 3055, 3057, 3061, 3076, 3088, 3093, 3096, 3098, 3137, 3516, 3547, 3569, 3699
Zero-point energy: 774 kJ/mol
Entropy at 298.15 K (vibrations below 60 cm^-1 counted as 60): 544.6 J/(mol K)
Rotational constants (GHz): 0.719, 0.316, 0.253

**C[C@H](c1nc(C#N)ns1)C(F)(F)F, C6H4F3N3S**

Vibrational wavenumbers, cm⁻¹: 21, 65, 93, 123, 149, 186, 226, 236, 279, 319, 322, 434, 443, 520, 526, 553, 570, 641, 659, 682, 732, 738, 837, 858, 977, 998, 1056, 1110, 1181, 1215, 1254, 1287, 1317, 1334, 1392, 1424, 1446, 1503, 1511, 1529, 2301, 3060, 3099, 3146, 3154
Zero-point energy: 272 kJ/mol
Entropy at 298.15 K (vibrations below 60 cm^-1 counted as 60): 452.6 J/(mol K)
Rotational constants (GHz): 1.664, 0.398, 0.378

**Oc1csc(F)n1, C3H2FNOS**

Vibrational wavenumbers, cm⁻¹: 240, 280, 330, 362, 450, 541, 561, 604, 676, 712, 772, 872, 1017, 1162, 1245, 1282, 1414, 1569, 1653, 3281, 3826
Zero-point energy: 137 kJ/mol
Entropy at 298.15 K (vibrations below 60 cm^-1 counted as 60): 323.2 J/(mol K)
Rotational constants (GHz): 4.223, 2.016, 1.365

**C=C[C@H](NC(C)=O)OC/C=C/CO, C9H15NO3**

Vibrational wavenumbers, cm⁻¹: 33, 56, 63, 77, 89, 110, 135, 159, 177, 197, 227, 251, 308, 362, 397, 411, 450, 484, 510, 553, 583, 611, 621, 640, 699, 826, 920, 950, 956, 974, 991, 1005, 1008, 1010, 1018, 1061, 1062, 1094, 1108, 1146, 1157, 1196, 1225, 1267, 1275, 1309, 1313, 1321, 1361, 1375, 1378, 1407, 1410, 1455, 1472, 1479, 1495, 1505, 1513, 1545, 1700, 1723, 1727, 3013, 3027, 3055, 3081, 3097, 3101, 3129, 3139, 3147, 3149, 3151, 3165, 3244, 3636, 3701
Zero-point energy: 621 kJ/mol
Entropy at 298.15 K (vibrations below 60 cm^-1 counted as 60): 509.5 J/(mol K)
Rotational constants (GHz): 0.982, 0.578, 0.468

**C=C[C@H](NC(C)=O)OC/C=C\CO, C9H15NO3**

Vibrational wavenumbers, cm⁻¹: 43, 61, 80, 97, 113, 144, 167, 168, 192, 211, 247, 286, 333, 350, 388, 423, 502, 532, 545, 574, 577, 594, 683, 693, 707, 748, 869, 871, 954, 959, 980, 986, 1016, 1020, 1028, 1042, 1055, 1062, 1071, 1122, 1151, 1210, 1260, 1267, 1304, 1309, 1353, 1358, 1376, 1387, 1416, 1424, 1447, 1450, 1451, 1486, 1489, 1492, 1499, 1519, 1697, 1714, 1720, 3005, 3038, 3046, 3052, 3080, 3115, 3128, 3138, 3154, 3157, 3170, 3184, 3248, 3586, 3695
Zero-point energy: 622 kJ/mol
Entropy at 298.15 K (vibrations below 60 cm^-1 counted as 60): 493.6 J/(mol K)
Rotational constants (GHz): 1.113, 0.631, 0.492

**CC(=O)/C(=N/O)NCc1ccon1, C7H9N3O3**

Vibrational wavenumbers, cm⁻¹: 29, 44, 57, 88, 111, 174, 207, 217, 232, 313, 363, 381, 418, 472, 488, 533, 610, 630, 647, 683, 708, 770, 799, 856, 889, 910, 938, 964, 971, 993, 1042, 1050, 1067, 1077, 1155, 1206, 1275, 1302, 1334, 1384, 1397, 1405, 1465, 1470, 1476, 1489, 1492, 1565, 1609, 1715, 1756, 3064, 3103, 3140, 3172, 3174, 3271, 3295, 3540, 3839
Zero-point energy: 442 kJ/mol
Entropy at 298.15 K (vibrations below 60 cm^-1 counted as 60): 467.3 J/(mol K)
Rotational constants (GHz): 1.340, 0.492, 0.454